# Bonds broken and formed (computed, gas phase, 298.15 K, bond dissociation enthalpies in kJ/mol, ±2 kJ/mol)

COC1CCC(Cl)NC1 + [H][H] → CO + ClC1CCCCN1: ΔH -59.6 kJ/mol
  broken: O-C in COC1CCC(Cl)NC1 362.6, H-H in [H][H] 435.4
  formed: O-H in CO 438.1, C-H in ClC1CCCCN1 419.5

ONCCn1cnnc1 + Br → ONCBr + Cn1cnnc1: ΔH 22.8 kJ/mol
  broken: C-C in ONCCn1cnnc1 344.0, Br-H in Br 364.7
  formed: C-Br in ONCBr 286.3, C-H in Cn1cnnc1 399.6

NCC(N)C(=O)NCC(=O)O + N → NC(N)C(=O)NCC(=O)O + CN: ΔH 44.5 kJ/mol
  broken: C-C in NCC(N)C(=O)NCC(=O)O 307.0, N-H in N 448.6
  formed: C-N in NC(N)C(=O)NCC(=O)O 323.3, C-H in CN 387.8